## Geometry, computed (isolated molecules, Å, at the energy minimum)

30
C9H17N3O
C 0.475 0.399 1.673
C 1.198 2.027 -0.140
H -2.024 -3.901 2.930
H 1.723 1.002 -2.691
C 0.853 2.580 -1.520
N -0.434 -0.694 2.039
H 1.234 2.832 0.597
H -1.376 -0.315 2.070
N -0.843 -1.142 -0.280
H -0.979 -1.893 -0.947
C 0.185 0.974 0.289
H -1.133 -2.437 3.289
C 0.119 -0.152 -0.742
N -1.535 -3.079 2.630
O -1.674 -3.658 0.439
H -0.811 1.432 0.315
C -0.255 0.393 -2.108
C 0.740 1.462 -2.552
C -0.421 -1.697 0.988
H -1.261 0.816 -2.047
H 0.444 1.870 -3.519
H 1.602 3.309 -1.834
H 0.411 1.177 2.435
H 0.617 -2.071 0.944
H -0.291 -0.422 -2.834
H 1.494 0.003 1.698
H 1.132 -0.593 -0.810
H -0.101 3.111 -1.461
H 2.196 1.576 -0.166
C -1.286 -2.908 1.315
SMILES: NC(=O)[C@@H]1NC[C@H]2CCCC[C@@H]2N1

30
C9H17N3O
H -0.413 -1.817 2.071
H 2.120 0.069 -0.427
H 0.877 1.781 -1.549
C 0.100 -0.624 -0.457
H 1.266 -2.409 -0.410
H 0.138 -0.637 -1.551
H -2.554 0.235 -3.531
C 0.524 -2.084 1.573
N -2.321 0.214 -2.556
H -0.765 3.030 -0.335
C -1.779 1.308 -1.982
H -1.395 -0.292 0.897
C 0.810 1.754 -0.453
C 1.625 -1.130 2.024
H 0.751 -3.105 1.883
N -1.263 -0.198 -0.102
H -2.419 -0.620 -2.006
N -0.529 2.110 0.020
H 1.729 -1.157 3.109
C 1.170 0.358 0.038
H -2.487 1.458 -0.004
C 1.340 0.292 1.554
H 2.149 0.962 1.852
C -1.535 1.182 -0.464
C 0.351 -2.036 0.057
O -1.555 2.350 -2.572
H 1.513 2.488 -0.058
H 0.436 0.670 2.037
H 2.580 -1.466 1.605
H -0.466 -2.685 -0.262
SMILES: NC(=O)[C@@H]1NC[C@H]2CCCC[C@H]2N1

23
C7H6F8S2
C -0.569 -1.065 0.474
H 1.552 -1.370 0.806
C -0.632 -2.457 -0.153
F 1.231 1.566 -2.348
H 2.244 2.184 -0.745
S 0.959 0.841 1.533
F 0.325 3.502 0.309
C 1.603 1.364 -1.061
F -1.489 2.391 0.669
C -0.485 -0.000 -0.636
H -1.925 -1.786 2.275
F -0.882 2.817 -1.341
F 0.467 -2.708 -0.876
H -1.478 0.333 -0.930
H 0.590 -1.382 2.303
H -0.018 -0.435 -1.518
C 0.700 -0.930 1.320
F -1.676 -2.597 -0.966
C 0.375 1.190 -0.160
C -0.432 2.488 -0.129
S -2.078 -0.752 1.438
F -0.707 -3.408 0.784
F 2.323 0.216 -1.047
SMILES: FC(F)[C@@]1(C(F)(F)F)C[C@@](S)(C(F)(F)F)CS1

17
C7H5N3O2
C 0.489 1.718 -1.085
H -1.631 1.439 -0.903
N -1.565 -1.977 1.248
O -2.911 -0.375 0.252
C -0.649 1.057 -0.663
O 2.827 1.887 -1.201
H 2.830 -0.367 0.227
N -2.635 -2.521 1.591
C 1.742 1.200 -0.762
C -0.551 -0.122 0.081
H 3.625 1.435 -0.917
H 0.786 -1.542 0.975
N -3.547 -3.076 1.940
C 0.706 -0.632 0.399
C 1.852 0.027 -0.020
C -1.800 -0.782 0.501
H 0.431 2.630 -1.661
SMILES: [N-]=[N+]=NC(=O)c1ccc(O)cc1

18
C6H9NO2
H 0.894 -0.597 -0.103
C -0.738 -1.579 -1.749
H -1.365 1.249 0.777
H 2.270 0.299 -1.824
H -0.398 1.796 -1.564
N -0.469 -2.288 -2.628
H 1.728 1.781 -2.786
C 0.365 1.056 -1.353
C -0.462 0.672 0.987
O 0.472 -1.023 2.343
H 0.302 1.364 1.345
H -1.129 0.152 2.952
C -0.750 -0.354 2.061
C 0.046 0.057 -0.297
O -1.063 -0.808 -0.769
H -1.507 -1.058 1.713
C 1.515 1.047 -2.024
H 0.290 -1.766 2.919
SMILES: C=C[C@@H](CCO)OC#N